## Computed conformers (isolated molecules, atoms numbered as in the SMILES, hydrogens last, ±0.004 eV)

### C[C@H]1CCC[C@@H]([C@@H](C)SB(O)O)C1

conformer	shape	relative energy (eV)
1	C5-C6-C7-C8 -62°; C6-C7-S9-B10 104°; C7-S9-B10-O11 1°; S9-B10-O11-H29 179°; S9-B10-O12-H30 1°; C1 on C2 equatorial; C7 on C6 equatorial	0.000
2	C5-C6-C7-C8 -67°; C6-C7-S9-B10 -86°; C7-S9-B10-O11 1°; S9-B10-O11-H29 -180°; S9-B10-O12-H30 0°; C1 on C2 equatorial; C7 on C6 equatorial	0.094
3	C5-C6-C7-C8 72°; C6-C7-S9-B10 75°; C7-S9-B10-O11 -178°; S9-B10-O11-H29 0°; S9-B10-O12-H30 0°; C1 on C2 equatorial; C7 on C6 equatorial	0.110
4	C5-C6-C7-C8 -66°; C6-C7-S9-B10 156°; C7-S9-B10-O11 -2°; S9-B10-O11-H29 0°; S9-B10-O12-H30 -1°; C1 on C2 equatorial; C7 on C6 equatorial	0.111
5	C5-C6-C7-C8 -66°; C6-C7-S9-B10 -89°; C7-S9-B10-O11 -161°; S9-B10-O11-H29 8°; S9-B10-O12-H30 9°; C1 on C2 equatorial; C7 on C6 equatorial	0.192

### CC[C@H](O)/C=C/C(=O)P(C)C

conformer	shape	relative energy (eV)
1	C1-C2-C3-O4 -175°; C2-C3-O4-H18 179°; C2-C3-C5-C6 -120°; C5-C6-C7-O8 -165°; C6-C7-P9-C10 71°	0.000
2	C1-C2-C3-O4 61°; C2-C3-O4-H18 174°; C2-C3-C5-C6 113°; C5-C6-C7-O8 -13°; C6-C7-P9-C10 -163°	0.009
3	C1-C2-C3-O4 -175°; C2-C3-O4-H18 178°; C2-C3-C5-C6 110°; C5-C6-C7-O8 -163°; C6-C7-P9-C10 71°	0.012
4	C1-C2-C3-O4 -62°; C2-C3-O4-H18 61°; C2-C3-C5-C6 120°; C5-C6-C7-O8 7°; C6-C7-P9-C10 60°	0.019
5	C1-C2-C3-O4 -61°; C2-C3-O4-H18 64°; C2-C3-C5-C6 125°; C5-C6-C7-O8 -162°; C6-C7-P9-C10 72°	0.021

### CP(C)[C@H]1CO[C@H](NS(=O)(=O)C2(N)CC2)C[C@H]1C(F)F

conformer	shape	relative energy (eV)
1	C1-P2-C4-C5 37°; O6-C7-N8-S9 167°; C7-N8-S9-O10 -136°; N8-S9-C12-N13 57°; S9-C12-N13-H32 -61°; P2 on C4 axial; N8 on C7 axial; C18 on C17 equatorial	0.000
2	C1-P2-C4-C5 170°; O6-C7-N8-S9 80°; C7-N8-S9-O10 179°; N8-S9-C12-N13 -51°; S9-C12-N13-H32 109°; P2 on C4 equatorial; N8 on C7 equatorial; C18 on C17 axial	0.035
3	C1-P2-C4-C5 170°; O6-C7-N8-S9 112°; C7-N8-S9-O10 149°; N8-S9-C12-N13 -179°; S9-C12-N13-H32 -60°; P2 on C4 equatorial; N8 on C7 equatorial; C18 on C17 axial	0.056
4	C1-P2-C4-C5 144°; O6-C7-N8-S9 160°; C7-N8-S9-O10 -76°; N8-S9-C12-N13 -66°; S9-C12-N13-H32 -60°; P2 on C4 axial; N8 on C7 axial; C18 on C17 equatorial	0.156
5	C1-P2-C4-C5 -24°; O6-C7-N8-S9 155°; C7-N8-S9-O10 48°; N8-S9-C12-N13 -56°; S9-C12-N13-H32 153°; P2 on C4 axial; N8 on C7 axial; C18 on C17 equatorial	0.175

### CP(C)[C@H]1CO[C@H](NS(=O)(=O)C2(N)CC2)C[C@@H]1C(F)F

conformer	shape	relative energy (eV)
1	C1-P2-C4-C5 39°; O6-C7-N8-S9 84°; C7-N8-S9-O10 -172°; N8-S9-C12-N13 -57°; S9-C12-N13-H32 -55°; P2 on C4 equatorial; N8 on C7 equatorial; C18 on C17 equatorial	0.000
2	C1-P2-C4-C5 149°; O6-C7-N8-S9 -71°; C7-N8-S9-O10 170°; N8-S9-C12-N13 54°; S9-C12-N13-H32 -67°; P2 on C4 equatorial; N8 on C7 equatorial; C18 on C17 equatorial; hydrogen bond N13-H···O6 2.28 Å	0.082
3	C1-P2-C4-C5 143°; O6-C7-N8-S9 152°; C7-N8-S9-O10 12°; N8-S9-C12-N13 -63°; S9-C12-N13-H32 63°; P2 on C4 equatorial; N8 on C7 equatorial; C18 on C17 equatorial	0.099
4	C1-P2-C4-C5 62°; O6-C7-N8-S9 100°; C7-N8-S9-O10 143°; N8-S9-C12-N13 -177°; S9-C12-N13-H32 -61°	0.155
5	C1-P2-C4-C5 -41°; O6-C7-N8-S9 157°; C7-N8-S9-O10 13°; N8-S9-C12-N13 -64°; S9-C12-N13-H32 65°	0.194